Calculated geometry (gas phase, Å, at the energy minimum):

**CN(C)C(CN)CN, C5H15N3**

Rotational constants (GHz): 2.644, 1.581, 1.151

23
CN(C)C(CN)CN C5H15N3
H 1.71 0.01 2.37
C 0.22 0.45 0.03
H 0.30 1.50 -0.31
H 0.74 -2.07 -0.06
H 0.22 -0.70 -2.45
H -2.41 0.13 0.66
H -0.48 -0.54 1.79
N -0.85 -0.23 -0.70
H 2.38 -2.09 0.02
C -0.09 0.44 1.53
H 0.82 1.04 3.25
N 1.10 0.81 2.31
H -2.21 1.40 -0.56
C -0.66 -0.15 -2.14
C 1.56 -0.22 -0.24
C -2.16 0.32 -0.38
H -0.56 0.89 -2.49
H 2.33 0.36 0.27
H 1.79 -0.18 -1.31
H -2.91 -0.17 -1.00
H -0.86 1.18 1.74
N 1.55 -1.58 0.30
H -1.52 -0.60 -2.64

**CP(C)CC[C@H](Cl)B(O)O, C5H13BClO2P**

Rotational constants (GHz): 1.338, 0.501, 0.430

23
CP(C)CC[C@H](Cl)B(O)O C5H13BClO2P
O 0.14 -3.11 1.61
B 0.96 -2.24 0.97
C 1.01 -2.05 -0.61
H -2.43 3.24 -0.32
C -0.48 0.02 -0.58
H 1.51 2.29 0.05
C -2.24 2.16 -0.29
O 1.82 -1.47 1.69
H 1.75 -1.64 2.63
P -0.61 1.80 -1.05
H 1.68 -0.05 -0.61
C 0.47 2.54 0.25
H -0.42 -3.58 0.98
H -3.03 1.67 -0.86
H 0.92 -0.52 -2.12
H -0.59 -0.07 0.51
H 0.20 2.18 1.24
H -2.29 1.83 0.75
H 0.38 3.62 0.22
H 1.96 -2.42 -0.99
Cl -0.23 -3.10 -1.40
H -1.32 -0.50 -1.04
C 0.83 -0.60 -1.04